**Conformers, computed (gas phase, atoms numbered as in the SMILES, hydrogens last, from a machine-learned potential, ±0.4 kJ/mol)**

O=S(=O)(N[C@@H]1SCC[C@H]2CCSC[C@H]21)C1NCCN1:

conformer	shape	relative energy (kJ/mol)
1	O1-S2-N4-C5 -34°; S2-N4-C5-S6 -141°; O1-S2-C15-N16 163°; N4 on C5 axial; C10 on C9 equatorial; C13 on C14 axial; C8 on C9 axial; C5 on C14 equatorial	0.00
2	O1-S2-N4-C5 -38°; S2-N4-C5-S6 -141°; O1-S2-C15-N16 -67°; N4 on C5 axial; C10 on C9 equatorial; C13 on C14 axial; C8 on C9 axial; C5 on C14 equatorial	0.52
3	O1-S2-N4-C5 -5°; S2-N4-C5-S6 -108°; O1-S2-C15-N16 59°; N4 on C5 axial; C10 on C9 equatorial; C13 on C14 axial; C8 on C9 axial; C5 on C14 equatorial	6.05
4	O1-S2-N4-C5 50°; S2-N4-C5-S6 -170°; O1-S2-C15-N16 57°; N4 on C5 axial; C10 on C9 equatorial; C13 on C14 axial; C8 on C9 axial; C5 on C14 equatorial	7.15
5	O1-S2-N4-C5 -59°; S2-N4-C5-S6 -170°; O1-S2-C15-N16 43°; N4 on C5 axial; C10 on C9 equatorial; C13 on C14 axial; C8 on C9 axial; C5 on C14 equatorial	11.55

CN[C@@H]1CCC[C@@H]2NC[C@@H](CCO)[C@@H]21:

conformer	shape	relative energy (kJ/mol)
1	C1-N2-C3-C4 -158°; C9-C10-C11-C12 69°; C10-C11-C12-O13 -55°; C11-C12-O13-H35 61°; N2 on C3 equatorial; N8 on C7 equatorial; C10 on C14 axial; hydrogen bond O13-H···N8 2.00 Å	0.00
2	C1-N2-C3-C4 -72°; C9-C10-C11-C12 -176°; C10-C11-C12-O13 -72°; C11-C12-O13-H35 78°; N2 on C3 equatorial; N8 on C7 equatorial; C10 on C14 axial; hydrogen bond O13-H···N2 1.85 Å	2.93
3	C1-N2-C3-C4 -61°; C9-C10-C11-C12 -174°; C10-C11-C12-O13 56°; C11-C12-O13-H35 -72°; hydrogen bond O13-H···N2 1.99 Å	4.85
4	C1-N2-C3-C4 -56°; C9-C10-C11-C12 -66°; C10-C11-C12-O13 177°; C11-C12-O13-H35 60°; N2 on C3 axial; N8 on C7 axial; C10 on C14 equatorial; hydrogen bond N2-H···N8 2.22 Å	9.15
5	C1-N2-C3-C4 -56°; C9-C10-C11-C12 -76°; C10-C11-C12-O13 64°; C11-C12-O13-H35 -70°; N2 on C3 axial; N8 on C7 axial; C10 on C14 equatorial; hydrogen bond N2-H···N8 2.22 Å	12.61

CN[C@@H]1CCC[C@@H]2NC[C@@H](CCO)[C@H]21:

conformer	shape	relative energy (kJ/mol)
1	C1-N2-C3-C4 -60°; C9-C10-C11-C12 -142°; C10-C11-C12-O13 -71°; C11-C12-O13-H35 53°; N2 on C3 equatorial; N8 on C7 equatorial; C10 on C14 equatorial; hydrogen bond O13-H···N2 1.86 Å	0.00
2	C1-N2-C3-C4 63°; C9-C10-C11-C12 -70°; C10-C11-C12-O13 178°; C11-C12-O13-H35 179°; N2 on C3 equatorial; N8 on C7 equatorial; C10 on C14 equatorial	19.74
3	C1-N2-C3-C4 67°; C9-C10-C11-C12 -76°; C10-C11-C12-O13 60°; C11-C12-O13-H35 65°; N2 on C3 equatorial; N8 on C7 equatorial; C10 on C14 equatorial	22.86
4	C1-N2-C3-C4 -65°; C9-C10-C11-C12 57°; C10-C11-C12-O13 -171°; C11-C12-O13-H35 -54°; N2 on C3 equatorial; N8 on C7 equatorial; C10 on C14 equatorial	23.30
5	C1-N2-C3-C4 -73°; C9-C10-C11-C12 62°; C10-C11-C12-O13 -59°; C11-C12-O13-H35 -68°; N2 on C3 equatorial; N8 on C7 equatorial; C10 on C14 equatorial	25.99

CCCNC(=O)CCCO:

conformer	shape	relative energy (kJ/mol)
1	C1-C2-C3-N4 -64°; C2-C3-N4-C5 100°; C3-N4-C5-O6 5°; N4-C5-C7-C8 103°; C5-C7-C8-C9 66°; hydrogen bond O10-H···O6 1.89 Å	0.00
2	C1-C2-C3-N4 -179°; C2-C3-N4-C5 82°; C3-N4-C5-O6 2°; N4-C5-C7-C8 -114°; C5-C7-C8-C9 -72°; hydrogen bond O10-H···O6 1.84 Å	1.30
3	C1-C2-C3-N4 -63°; C2-C3-N4-C5 -82°; C3-N4-C5-O6 -5°; N4-C5-C7-C8 -166°; C5-C7-C8-C9 77°; hydrogen bond O10-H···O6 2.05 Å	2.06
4	C1-C2-C3-N4 -67°; C2-C3-N4-C5 96°; C3-N4-C5-O6 1°; N4-C5-C7-C8 88°; C5-C7-C8-C9 -60°	6.87
5	C1-C2-C3-N4 -59°; C2-C3-N4-C5 110°; C3-N4-C5-O6 5°; N4-C5-C7-C8 134°; C5-C7-C8-C9 -60°	7.49

C=C(C)[C@@H](Cc1ccc(F)cc1)N=O:

conformer	shape	relative energy (kJ/mol)
1	C1-C2-C4-C5 122°; C2-C4-C5-C6 -61°; C4-C5-C6-C7 109°; C2-C4-N13-O14 134°	0.00
2	C1-C2-C4-C5 129°; C2-C4-C5-C6 -171°; C4-C5-C6-C7 85°; C2-C4-N13-O14 124°	0.53
3	C1-C2-C4-C5 -75°; C2-C4-C5-C6 -59°; C4-C5-C6-C7 97°; C2-C4-N13-O14 128°	0.77
4	C1-C2-C4-C5 -41°; C2-C4-C5-C6 -68°; C4-C5-C6-C7 104°; C2-C4-N13-O14 99°	3.60

CC(C)(C)[C@@H]1CCOC[C@@]1(/C=C\c1cccnc1)Nc1ccc[nH]1:

conformer	shape	relative energy (kJ/mol)
1	C1-C2-C5-C6 45°; C9-C10-C11-C12 99°; C11-C12-C13-C14 125°; C9-C10-N19-C20 50°; C10-N19-C20-C21 65°; C2 on C5 equatorial; C11 on C10 axial; N19 on C10 equatorial	0.00
2	C1-C2-C5-C6 168°; C9-C10-C11-C12 98°; C11-C12-C13-C14 129°; C9-C10-N19-C20 50°; C10-N19-C20-C21 63°; C2 on C5 equatorial; C11 on C10 axial; N19 on C10 equatorial	0.13
3	C1-C2-C5-C6 -74°; C9-C10-C11-C12 105°; C11-C12-C13-C14 124°; C9-C10-N19-C20 79°; C10-N19-C20-C21 137°; hydrogen bond N24-H···O8 1.93 Å	6.59
4	C1-C2-C5-C6 39°; C9-C10-C11-C12 13°; C11-C12-C13-C14 -100°; C9-C10-N19-C20 -62°; C10-N19-C20-C21 88°; C2 on C5 equatorial; C11 on C10 axial; N19 on C10 equatorial	8.51
5	C1-C2-C5-C6 -50°; C9-C10-C11-C12 112°; C11-C12-C13-C14 -125°; C9-C10-N19-C20 45°; C10-N19-C20-C21 -95°; C2 on C5 equatorial; C11 on C10 axial; N19 on C10 equatorial	15.15